# Computed bond lengths and angles (isolated molecules, atoms numbered as in the SMILES, hydrogens last)

## O=C(O)CC1C=CCC=C1

bond: length (Å)
O1=C2: 1.203
C2-O3: 1.349
C2-C4: 1.503
C4-C5: 1.532
C5-C6: 1.501
C6=C7: 1.333
C7-C8: 1.497
C8-C9: 1.496
C9=C10: 1.333
C10-C5: 1.500

angle: value (degrees)
O1-C2-O3: 122.4
O1-C2-C4: 126.1
O3-C2-C4: 111.5
C2-C4-C5: 113.2
C4-C5-C6: 111.0
C4-C5-C10: 109.6
C6-C5-C10: 112.0
C5-C6-C7: 123.8
C6-C7-C8: 123.8
C7-C8-C9: 112.7
C8-C9-C10: 123.5
C9-C10-C5: 124.1

## O=C[C@@H]1C=C[C@H](C2CCC2)C=C1

bond: length (Å)
O1=C2: 1.205
C2-C3: 1.521
C3-C4: 1.502
C4=C5: 1.334
C5-C6: 1.498
C6-C7: 1.527
C7-C8: 1.546
C8-C9: 1.544
C9-C10: 1.544
C6-C11: 1.498
C11=C12: 1.334
C12-C3: 1.502
C10-C7: 1.545

angle: value (degrees)
O1-C2-C3: 124.7
C2-C3-C4: 108.2
C2-C3-C12: 108.4
C4-C3-C12: 112.2
C3-C4-C5: 123.3
C4-C5-C6: 123.9
C5-C6-C7: 111.0
C5-C6-C11: 111.9
C7-C6-C11: 110.6
C6-C7-C8: 118.8
C6-C7-C10: 119.0
C8-C7-C10: 88.2
C7-C8-C9: 88.1
C8-C9-C10: 88.3

## O=C[C@@H]1C=C[C@@H](C2CCC2)C=C1

bond: length (Å)
O1=C2: 1.205
C2-C3: 1.521
C3-C4: 1.502
C4=C5: 1.334
C5-C6: 1.499
C6-C7: 1.525
C7-C8: 1.546
C8-C9: 1.544
C9-C10: 1.544
C6-C11: 1.499
C11=C12: 1.334
C12-C3: 1.502
C10-C7: 1.546

angle: value (degrees)
O1-C2-C3: 124.7
C2-C3-C4: 108.3
C2-C3-C12: 108.2
C4-C3-C12: 112.1
C3-C4-C5: 123.4
C4-C5-C6: 124.2
C5-C6-C7: 110.7
C5-C6-C11: 111.9
C7-C6-C11: 110.6
C6-C7-C8: 118.6
C6-C7-C10: 118.6
C8-C7-C10: 88.2
C7-C8-C9: 88.2
C8-C9-C10: 88.3

## O=C[C@@H]1C=C[C@@H](CCO)C=C1

bond: length (Å)
O1=C2: 1.204
C2-C3: 1.522
C3-C4: 1.502
C4=C5: 1.335
C5-C6: 1.501
C6-C7: 1.541
C7-C8: 1.520
C8-O9: 1.419
C6-C10: 1.500
C10=C11: 1.333
C11-C3: 1.502

angle: value (degrees)
O1-C2-C3: 124.5
C2-C3-C4: 108.1
C2-C3-C11: 108.3
C4-C3-C11: 112.1
C3-C4-C5: 123.5
C4-C5-C6: 124.3
C5-C6-C7: 112.3
C5-C6-C10: 111.6
C7-C6-C10: 111.0
C6-C7-C8: 114.7
C7-C8-O9: 113.4
C6-C10-C11: 124.5
C10-C11-C3: 123.4